Relaxed molecules: calculated positions (Å); atoms in the order of the SMILES, hydrogens last

Positions:
C1 2.542 1.475 1.386
C2 1.973 0.226 2.045
C3 0.574 -0.075 1.578
C4 0.048 -1.470 1.604
C5 0.390 -0.823 0.275
C6 -0.697 -0.440 -0.627
C7 -0.630 -0.490 -1.965
C8 -1.726 -0.093 -2.866
C9 -3.021 0.413 -2.277
O10 -1.580 -0.173 -4.073
H11 2.576 1.360 0.304
H12 3.550 1.686 1.738
H13 1.922 2.344 1.607
H14 1.974 0.341 3.131
H15 2.609 -0.636 1.823
H16 -0.149 0.711 1.758
H17 -0.999 -1.625 1.819
H18 0.707 -2.251 1.950
H19 1.299 -1.166 -0.203
H20 -1.608 -0.091 -0.150
H21 0.266 -0.836 -2.464
H22 -3.700 0.657 -3.087
H23 -2.845 1.299 -1.668
H24 -3.474 -0.344 -1.636

Bonds of each atom but hydrogen, with their lengths:
C1: C2 1.523, H11 1.089, H12 1.088, H13 1.090
C2: C1 1.523, C3 1.505, H14 1.092, H15 1.094
C3: C2 1.505, C4 1.491, C5 1.514, H16 1.083
C4: C3 1.491, C5 1.517, H17 1.080, H18 1.079
C5: C3 1.514, C4 1.517, C6 1.464, H19 1.083
C6: C5 1.464, C7 1.341, H20 1.086
C7: C6 1.341, C8 1.473, H21 1.082
C8: C7 1.473, C9 1.510, O10 1.218
C9: C8 1.510, H22 1.085, H23 1.089, H24 1.090
O10: C8 1.218

Double bonds: C6=C7, C8=O10

SMILES: CC[C@@H]1C[C@H]1/C=C/C(C)=O


Positions:
O1 -1.673 0.571 0.242
C2 -0.780 -0.130 -0.167
C3 -1.098 -1.210 -1.181
F4 0.002 -2.004 -1.435
C5 0.652 0.000 0.285
C6 0.876 1.258 1.080
F7 0.853 2.331 0.249
F8 2.113 1.217 1.645
H9 -1.904 -1.833 -0.798
H10 -1.414 -0.739 -2.110
H11 1.326 -0.016 -0.571
H12 0.902 -0.870 0.895
H13 0.143 1.423 1.864

Bonds of each atom but hydrogen, with their lengths:
O1: C2 1.207
C2: O1 1.207, C3 1.515, C5 1.507
C3: C2 1.515, F4 1.380, H9 1.088, H10 1.088
F4: C3 1.380
C5: C2 1.507, C6 1.505, H11 1.090, H12 1.092
C6: C5 1.505, F7 1.357, F8 1.361, H13 1.086
F7: C6 1.357
F8: C6 1.361

Double bond: O1=C2

SMILES: O=C(CF)CC(F)F


Positions:
C1 3.983 0.221 -1.402
C2 2.809 -0.743 -1.232
C3 3.251 -2.177 -1.522
C4 2.248 -0.639 0.151
C5 1.009 -0.222 0.454
C6 0.541 -0.101 1.822
C7 -0.689 0.254 2.239
C8 -1.868 0.520 1.403
C9 -2.182 -0.249 0.277
C10 -3.308 0.027 -0.482
C11 -4.151 1.078 -0.120
C12 -5.318 1.363 -0.903
N13 -6.262 1.594 -1.534
C14 -3.866 1.840 1.015
C15 -2.739 1.554 1.767
H16 4.777 -0.019 -0.692
H17 4.398 0.148 -2.406
H18 3.674 1.250 -1.227
H19 2.024 -0.467 -1.939
H20 3.676 -2.255 -2.523
H21 4.015 -2.490 -0.809
H22 2.414 -2.872 -1.447
H23 2.917 -0.922 0.961
H24 0.343 0.068 -0.349
H25 1.290 -0.276 2.586
H26 -0.836 0.392 3.303
H27 -1.554 -1.088 0.013
H28 -3.547 -0.576 -1.348
H29 -4.528 2.645 1.298
H30 -2.521 2.143 2.648

Bonds of each atom but hydrogen, with their lengths:
C1: C2 1.529, H16 1.092, H17 1.089, H18 1.089
C2: C1 1.529, C3 1.528, C4 1.496, H19 1.092
C3: C2 1.528, H20 1.090, H21 1.091, H22 1.091
C4: C2 1.496, C5 1.342, H23 1.088
C5: C4 1.342, C6 1.451, H24 1.083
C6: C5 1.451, C7 1.346, H25 1.084
C7: C6 1.346, C8 1.470, H26 1.083
C8: C7 1.470, C9 1.399, C15 1.400
C9: C8 1.399, C10 1.386, H27 1.081
C10: C9 1.386, C11 1.395, H28 1.082
C11: C10 1.395, C12 1.434, C14 1.396
C12: C11 1.434, N13 1.159
N13: C12 1.159
C14: C11 1.396, C15 1.385, H29 1.080
C15: C8 1.400, C14 1.385, H30 1.082

Double bonds: C4=C5, C6=C7
Triple bond: C12#N13
Aromatic bonds: C8:C9, C8:C15, C9:C10, C10:C11, C11:C14, C14:C15

SMILES: CC(C)/C=C/C=C\c1ccc(C#N)cc1


Positions:
C1 0.609 -1.030 -2.411
C2 0.015 -1.028 -1.028
O3 0.320 -1.859 -0.187
N4 -0.879 -0.039 -0.766
C5 -1.427 0.133 0.558
C6 -0.584 1.029 1.457
Si7 1.209 0.505 1.774
Cl8 -0.542 2.692 0.750
H9 1.675 -0.829 -2.323
H10 0.158 -0.291 -3.070
H11 0.490 -2.021 -2.841
H12 -0.992 0.705 -1.430
H13 -1.492 -0.853 1.016
H14 -2.430 0.548 0.468
H15 -1.096 1.139 2.414
H16 1.793 1.540 2.647
H17 1.219 -0.795 2.466
H18 1.955 0.459 0.507

Bonds of each atom but hydrogen, with their lengths:
C1: C2 1.505, H9 1.088, H10 1.088, H11 1.087
C2: C1 1.505, O3 1.221, N4 1.359
O3: C2 1.221
N4: C2 1.359, C5 1.443, H12 1.004
C5: N4 1.443, C6 1.524, H13 1.089, H14 1.089
C6: C5 1.524, Si7 1.895, Cl8 1.808, H15 1.091
Si7: C6 1.895, H16 1.475, H17 1.473, H18 1.471
Cl8: C6 1.808

Double bond: C2=O3

SMILES: CC(=O)NC[C@@H]([SiH3])Cl